Enthalpies of homolysis (calculated, isolated molecules, 298.15 K, ±1.9 kJ/mol)

NCC(=O)NCS

| bond | radicals formed | enthalpy of homolysis (kJ/mol) |
| --- | --- | --- |
| C-N | [NH2] + [CH2]C(=O)NCS | 351.9 |
| C-C | [CH2]N + O=[C]NCS | 350.6 |
| C-N | NC[C]=O + [NH]CS | 408.7 |
| C-N | [NH]C(=O)CN + [CH2]S | 385.2 |
| C-S | [CH2]NC(=O)CN + [SH] | 287.0 |
| N-H | [NH]CC(=O)NCS + [H] | 418.2 |
| C-H | N[CH]C(=O)NCS + [H] | 361.9 |
| N-H | NCC(=O)[N]CS + [H] | 456.2 |
| C-H | NCC(=O)N[CH]S + [H] | 383.9 |
| S-H | NCC(=O)NC[S] + [H] | 369.8 |

O=C(C=CCCl)CF

| bond | radicals formed | enthalpy of homolysis (kJ/mol) |
| --- | --- | --- |
| C-C | O=[C]CF + [CH]=CCCl | 407.6 |
| C-C | [CH]=CC(=O)CF + [CH2]Cl | 418.8 |
| C-Cl | [CH2]C=CC(=O)CF + [Cl] | 271.6 |
| C-C | O=[C]C=CCCl + [CH2]F | 346.6 |
| C-F | [CH2]C(=O)C=CCCl + [F] | 431.9 |
| C-H | O=C([C]=CCCl)CF + [H] | 460.1 |
| C-H | O=C(C=[C]CCl)CF + [H] | 456.4 |
| C-H | O=C(C=C[CH]Cl)CF + [H] | 334.7 |
| C-H | O=C([CH]F)C=CCCl + [H] | 377.3 |